**Bonds broken and formed, computed (gas phase, 298.15 K, bond dissociation enthalpies in kcal/mol, ±0.8 kcal/mol)**

CP(n1nnnc1Cl)C(C#Cc1cc(Br)cnn1)(NN)C(=O)O + Cl (hydrogen chloride) -> O=C(O)Cl + CP(C(C#Cc1cc(Br)cnn1)NN)n1nnnc1Cl
Broken: C-C in CP(n1nnnc1Cl)C(C#Cc1cc(Br)cnn1)(NN)C(=O)O 67.0, Cl-H in Cl (hydrogen chloride) 103.0
Formed: C-Cl in O=C(O)Cl 84.1, C-H in CP(C(C#Cc1cc(Br)cnn1)NN)n1nnnc1Cl 74.2
ΔH = 170.0 - 158.3 = 11.7 kcal/mol